Heats of reaction (computed, isolated molecules, 298.15 K, machine-learned potential, ±0.03 eV):

reaction: type | heat of reaction (eV)
- COCC(=O)C(C)=O + C#N (hydrogen cyanide) = COCC(=O)C(C)(O)C#N: addition of hydrogen cyanide to the carbonyl group | -0.578